## Computed vibrations (isolated molecules, harmonic)

### C=C/C=C(\c1ccc(N)cc1)C1CC1, C13H15N

Frequencies (harmonic, cm-1): 24, 49, 66, 89, 134, 164, 188, 231, 274, 299, 317, 336, 373, 402, 418, 503, 528, 548, 623, 633, 658, 680, 716, 747, 791, 829, 833, 842, 847, 878, 908, 922, 933, 958, 975, 983, 1023, 1032, 1038, 1051, 1081, 1091, 1128, 1133, 1146, 1190, 1200, 1202, 1224, 1258, 1306, 1312, 1321, 1351, 1356, 1420, 1455, 1462, 1472, 1514, 1558, 1621, 1639, 1656, 1673, 1690, 3142, 3144, 3144, 3151, 3154, 3169, 3170, 3177, 3188, 3191, 3231, 3240, 3244, 3567, 3670
Zero-point energy: 645 kJ/mol
Entropy at 298.15 K (vibrations below 60 cm^-1 counted as 60): 481.7 J/(mol K)
Rotational constants (GHz): 0.973, 0.448, 0.340

### C=C/C=C(\c1ccc([N+](=O)[O-])cc1)C1CC1, C13H13NO2

Frequencies (harmonic, cm-1): 26, 39, 54, 60, 82, 125, 145, 169, 205, 267, 278, 303, 321, 372, 418, 455, 488, 515, 543, 619, 632, 654, 680, 712, 755, 777, 793, 834, 853, 863, 873, 886, 917, 931, 934, 980, 988, 998, 1026, 1027, 1037, 1052, 1085, 1116, 1128, 1132, 1137, 1192, 1198, 1202, 1222, 1257, 1312, 1324, 1337, 1351, 1386, 1420, 1430, 1459, 1472, 1514, 1534, 1580, 1636, 1646, 1651, 1693, 3144, 3146, 3147, 3154, 3159, 3176, 3193, 3195, 3234, 3234, 3234, 3244, 3247
Zero-point energy: 608 kJ/mol
Entropy at 298.15 K (vibrations below 60 cm^-1 counted as 60): 512.3 J/(mol K)
Rotational constants (GHz): 0.908, 0.279, 0.237

### C=C/C=C(\c1ccncc1)C1CC1, C12H13N

Frequencies (harmonic, cm-1): 29, 52, 82, 94, 140, 188, 208, 266, 307, 336, 371, 386, 490, 529, 583, 639, 678, 682, 750, 765, 793, 831, 842, 882, 890, 918, 931, 936, 981, 985, 1004, 1008, 1030, 1032, 1053, 1084, 1092, 1103, 1129, 1138, 1193, 1202, 1223, 1243, 1246, 1263, 1323, 1350, 1356, 1419, 1440, 1458, 1472, 1515, 1531, 1590, 1636, 1648, 1692, 3143, 3145, 3146, 3152, 3155, 3170, 3172, 3179, 3196, 3198, 3232, 3243, 3245
Zero-point energy: 571 kJ/mol
Entropy at 298.15 K (vibrations below 60 cm^-1 counted as 60): 453.7 J/(mol K)
Rotational constants (GHz): 0.983, 0.636, 0.437

### C=CC/C(=C\C1CC1)C1CC1, C11H16

Frequencies (harmonic, cm-1): 29, 51, 62, 99, 119, 141, 179, 249, 277, 336, 416, 450, 490, 510, 565, 680, 769, 781, 801, 826, 833, 872, 874, 902, 923, 937, 938, 951, 968, 1002, 1023, 1048, 1050, 1070, 1074, 1081, 1090, 1128, 1138, 1164, 1203, 1204, 1216, 1223, 1232, 1260, 1316, 1325, 1358, 1417, 1426, 1447, 1470, 1473, 1490, 1512, 1515, 1688, 1724, 3027, 3060, 3135, 3136, 3141, 3141, 3142, 3147, 3152, 3152, 3187, 3229, 3229, 3239, 3242, 3243
Zero-point energy: 628 kJ/mol
Entropy at 298.15 K (vibrations below 60 cm^-1 counted as 60): 453.0 J/(mol K)
Rotational constants (GHz): 1.252, 0.808, 0.571

### C=CC/C(=C/[C@H]1CO1)C1CC1, C10H14O

Frequencies (harmonic, cm-1): 37, 44, 68, 99, 133, 154, 205, 231, 282, 331, 391, 440, 490, 532, 591, 717, 739, 807, 819, 832, 870, 881, 922, 935, 938, 946, 962, 981, 1021, 1056, 1089, 1091, 1106, 1124, 1132, 1144, 1162, 1180, 1207, 1217, 1235, 1250, 1281, 1310, 1321, 1331, 1405, 1453, 1456, 1473, 1480, 1515, 1528, 1689, 1715, 3033, 3083, 3106, 3140, 3141, 3144, 3146, 3150, 3150, 3180, 3201, 3229, 3236, 3242
Zero-point energy: 565 kJ/mol
Entropy at 298.15 K (vibrations below 60 cm^-1 counted as 60): 448.4 J/(mol K)
Rotational constants (GHz): 1.722, 0.650, 0.513

### C=CC/C(=C\O)C1CC1, C8H12O

Frequencies (harmonic, cm-1): 38, 72, 111, 162, 200, 226, 289, 370, 382, 460, 495, 546, 583, 644, 784, 826, 839, 898, 917, 929, 938, 941, 970, 1027, 1048, 1062, 1082, 1134, 1137, 1170, 1192, 1203, 1238, 1264, 1304, 1320, 1350, 1409, 1426, 1455, 1469, 1481, 1513, 1681, 1720, 3023, 3076, 3127, 3136, 3142, 3154, 3155, 3210, 3231, 3234, 3246, 3754
Zero-point energy: 477 kJ/mol
Entropy at 298.15 K (vibrations below 60 cm^-1 counted as 60): 404.2 J/(mol K)
Rotational constants (GHz): 2.687, 1.059, 0.846